Computed electron affinities of radicals (gas phase, 298.15 K, ±0.02 eV)

radical,anion,electron affinity (eV)
O=C([CH]CO)C=CCCl,O=C(C=CCCl)[CH-]CO,2.600
[O]CCC(=O)C=CCCl,O=C(C=CCCl)CC[O-],2.529
[C]#CCNS(=O)(=O)c1cccc(S(C)(=O)=O)c1,[C-]#CCNS(=O)(=O)c1cccc(S(C)(=O)=O)c1,3.841
C#CC[N]S(=O)(=O)c1cccc(S(C)(=O)=O)c1,C#CC[N-]S(=O)(=O)c1cccc(S(C)(=O)=O)c1,3.734
C#CCNS(=O)(=O)c1cccc(S([CH2])(=O)=O)c1,C#CCNS(=O)(=O)c1cccc(S([CH2-])(=O)=O)c1,2.793
[CH2]S(=O)(=O)OCCC(=O)OC,[CH2-]S(=O)(=O)OCCC(=O)OC,2.412
[NH]Cc1ccc(ON=O)cc1,[NH-]Cc1ccc(ON=O)cc1,1.194
[NH]C(O)C=CC=O,[NH-]C(O)C=CC=O,2.148
NC([O])C=CC=O,NC([O-])C=CC=O,2.797
C[N]C1CC(O)C1,C[N-]C1CC(O)C1,1.270
CNC1CC([O])C1,CNC1CC([O-])C1,2.044
[C]#CCCC(O)C#N,[C-]#CCCC(O)C#N,3.636
C#CCC[C](O)C#N,C#CCC[C-](O)C#N,1.285
C#CCCC([O])C#N,C#CCCC([O-])C#N,3.053
[CH2]C(=O)Oc1ccc(CC)nn1,[CH2-]C(=O)Oc1ccc(CC)nn1,2.454